Bond dissociation enthalpies of CSC(F)Cl (calculated, isolated molecules, 298.15 K, from a machine-learned potential, ±1.7 kJ/mol)

bond  radicals formed                     bond dissociation enthalpy (kJ/mol)
C-S   [CH3] (methyl radical) + FC([S])Cl  321
C-S   C[S] + F[CH]Cl                      301
C-F   CS[CH]Cl + [F] (fluorine atom)      437
C-Cl  CS[CH]F + [Cl] (chlorine atom)      331
C-H   [CH2]SC(F)Cl + [H] (hydrogen atom)  403
C-H   CS[C](F)Cl + [H] (hydrogen atom)    397